Bond dissociation enthalpy by substituent (calculated, gas phase, 298.15 K, machine-learned potential, ±0.6 kcal/mol)

substituent: molecule | product | bond dissociation enthalpy (kcal/mol)
cyclopropyl: Cc1cccc(NCC2CC2)c1 | Cc1cc[c]c(NCC2CC2)c1 + [H] | 112.8
methylthio: CSCNc1cccc(C)c1 | CSCNc1[c]ccc(C)c1 + [H] | 112.9
H: CNc1cccc(C)c1 | CNc1[c]ccc(C)c1 + [H] | 113.0
fluoro: Cc1cccc(NCF)c1 | Cc1cc[c]c(NCF)c1 + [H] | 113.2
bromo: Cc1cccc(NCBr)c1 | Cc1cc[c]c(NCBr)c1 + [H] | 113.3

allyl: C=CCC(CC1CCC1)(OC)OC | [CH2]OC(CC=C)(CC1CCC1)OC + [H] | 96.0
trimethylsilyl: COC(CC1CCC1)(OC)[Si](C)(C)C | [CH2]OC(CC1CCC1)(OC)[Si](C)(C)C + [H] | 96.0
dimethylphosphino: COC(CC1CCC1)(OC)P(C)C | [CH2]OC(CC1CCC1)(OC)P(C)C + [H] | 96.2
dimethylamino: COC(CC1CCC1)(OC)N(C)C | [CH2]OC(CC1CCC1)(OC)N(C)C + [H] | 96.4
H: COC(CC1CCC1)OC | [CH2]OC(CC1CCC1)OC + [H] | 96.7

H: C=CCC#CC | [CH2]C=C + [C]#CC | 109.4
methyl: C=CCC#CCC | [CH2]C=C + [C]#CCC | 109.4
tert-butyl: C=CCC#CCC(C)(C)C | [CH2]C=C + [C]#CCC(C)(C)C | 109.7
benzyl: C=CCC#CCCc1ccccc1 | [CH2]C=C + [C]#CCCc1ccccc1 | 110.4
cyano: C=CCC#CCC#N | [CH2]C=C + [C]#CCC#N | 111.5